**Bond dissociation enthalpies (computed, isolated molecules, 298.15 K, ±0.5 kcal/mol)**

CC(=N)c1ccco1:

bond	radicals formed	bond dissociation enthalpy (kcal/mol)
C-C	[CH3] (methyl radical) + N=[C]c1ccco1	91.6
N-H	CC(=[N])c1ccco1 + [H] (hydrogen atom)	93.5
C-H	[CH2]C(=N)c1ccco1 + [H] (hydrogen atom)	94.0
C-C	C[C]=N + [c]1ccco1	112.4
C-H	CC(=N)c1cc[c]o1 + [H] (hydrogen atom)	119.9
C-H	CC(=N)c1[c]cco1 + [H] (hydrogen atom)	119.9
C-H	CC(=N)c1c[c]co1 + [H] (hydrogen atom)	120.0

CC(=N)c1cccs1:

bond	radicals formed	bond dissociation enthalpy (kcal/mol)
C-C	[CH3] (methyl radical) + N=[C]c1cccs1	89.1
N-H	CC(=[N])c1cccs1 + [H] (hydrogen atom)	92.7
C-H	[CH2]C(=N)c1cccs1 + [H] (hydrogen atom)	94.1
C-C	C[C]=N + [c]1cccs1	108.9
C-H	CC(=N)c1[c]ccs1 + [H] (hydrogen atom)	115.0
C-H	CC(=N)c1c[c]cs1 + [H] (hydrogen atom)	115.5
C-H	CC(=N)c1cc[c]s1 + [H] (hydrogen atom)	117.2

CC(=O)CCC(=N)N:

bond	radicals formed	bond dissociation enthalpy (kcal/mol)
C-C	[CH2]C(C)=O + [CH2]C(=N)N	79.2
C-C	C[C]=O (acetyl radical) + [CH2]CC(=N)N	85.5
C-C	[CH3] (methyl radical) + N=C(N)CC[C]=O	86.2
C-C	[CH2]CC(C)=O + N=[C]N	91.5
C-H	CC(=O)[CH]CC(=N)N + [H] (hydrogen atom)	91.8
C-H	CC(=O)C[CH]C(=N)N + [H] (hydrogen atom)	94.8
N-H	CC(=O)CCC(=[N])N + [H] (hydrogen atom)	95.7
C-H	[CH2]C(=O)CCC(=N)N + [H] (hydrogen atom)	96.6
C-N	CC(=O)CC[C]=N + [NH2] (amino radical)	97.4
N-H	CC(=O)CCC([NH])=N + [H] (hydrogen atom)	101.2

CC(=O)CCC=N:

bond	radicals formed	bond dissociation enthalpy (kcal/mol)
C-C	[CH2]C(C)=O + [CH2]C=N	75.8
C-C	[CH3] (methyl radical) + N=CCC[C]=O	85.8
C-C	C[C]=O (acetyl radical) + [CH2]CC=N	86.1
C-H	CC(=O)C[CH]C=N + [H] (hydrogen atom)	89.8
C-C	[CH2]CC(C)=O + [CH]=N	91.1
N-H	CC(=O)CCC=[N] + [H] (hydrogen atom)	91.2
C-H	CC(=O)[CH]CC=N + [H] (hydrogen atom)	93.6
C-H	CC(=O)CC[C]=N + [H] (hydrogen atom)	96.7
C-H	[CH2]C(=O)CCC=N + [H] (hydrogen atom)	96.9

CC(=O)NCC(=N)O:

bond	radicals formed	bond dissociation enthalpy (kcal/mol)
C-H	CC(=O)N[CH]C(=N)O + [H] (hydrogen atom)	85.5
C-C	[CH2]NC(C)=O + N=[C]O	90.5
C-N	CC([NH])=O + [CH2]C(=N)O	90.6
C-C	[CH3] (methyl radical) + N=C(O)CN[C]=O	91.1
C-N	C[C]=O (acetyl radical) + [NH]CC(=N)O	97.0
C-H	[CH2]C(=O)NCC(=N)O + [H] (hydrogen atom)	98.6
N-H	CC(=O)NCC(=[N])O + [H] (hydrogen atom)	99.8
O-H	CC(=O)NCC(=N)[O] + [H] (hydrogen atom)	102.8
C-O	CC(=O)NC[C]=N + [OH] (hydroxyl radical)	109.6
N-H	CC(=O)[N]CC(=N)O + [H] (hydrogen atom)	110.1

CC(=O)NCC=N:

bond	radicals formed	bond dissociation enthalpy (kcal/mol)
C-H	CC(=O)N[CH]C=N + [H] (hydrogen atom)	79.6
C-C	[CH2]NC(C)=O + [CH]=N	84.8
C-N	CC([NH])=O + [CH2]C=N	87.2
C-C	[CH3] (methyl radical) + N=CCN[C]=O	88.9
N-H	CC(=O)NCC=[N] + [H] (hydrogen atom)	92.8
C-N	C[C]=O (acetyl radical) + [NH]CC=N	97.9
C-H	CC(=O)NC[C]=N + [H] (hydrogen atom)	98.0
C-H	[CH2]C(=O)NCC=N + [H] (hydrogen atom)	98.4
N-H	CC(=O)[N]CC=N + [H] (hydrogen atom)	111.3

CC(=O)OCC(=N)O:

bond	radicals formed	bond dissociation enthalpy (kcal/mol)
C-O	CC([O])=O + [CH2]C(=N)O	80.8
C-H	CC(=O)O[CH]C(=N)O + [H] (hydrogen atom)	91.2
C-C	[CH2]OC(C)=O + N=[C]O	93.5
C-C	[CH3] (methyl radical) + N=C(O)CO[C]=O	95.6
C-H	[CH2]C(=O)OCC(=N)O + [H] (hydrogen atom)	98.8
C-O	C[C]=O (acetyl radical) + N=C(O)C[O]	99.1
N-H	CC(=O)OCC(=[N])O + [H] (hydrogen atom)	100.7
O-H	CC(=O)OCC(=N)[O] + [H] (hydrogen atom)	101.4
C-O	CC(=O)OC[C]=N + [OH] (hydroxyl radical)	108.3

CC(=O)OCC=N:

bond	radicals formed	bond dissociation enthalpy (kcal/mol)
C-O	CC([O])=O + [CH2]C=N	76.8
C-H	CC(=O)O[CH]C=N + [H] (hydrogen atom)	86.5
C-C	[CH2]OC(C)=O + [CH]=N	87.1
N-H	CC(=O)OCC=[N] + [H] (hydrogen atom)	90.7
C-C	[CH3] (methyl radical) + N=CCO[C]=O	95.3
C-H	CC(=O)OC[C]=N + [H] (hydrogen atom)	96.1
C-H	[CH2]C(=O)OCC=N + [H] (hydrogen atom)	98.6
C-O	C[C]=O (acetyl radical) + N=CC[O]	99.5